**Computed vibrations (isolated molecules, harmonic)**

**C[C@H]1S[C@H](/N=N/c2ccccc2)C[C@@]1(Cl)C(F)(F)F, C12H12ClF3N2S**

Vibrational wavenumbers, cm⁻¹: 16, 29, 36, 68, 88, 108, 111, 167, 192, 203, 245, 266, 272, 291, 298, 326, 337, 361, 391, 412, 415, 474, 502, 527, 542, 564, 588, 622, 638, 654, 700, 720, 741, 768, 785, 858, 862, 898, 927, 948, 992, 996, 1011, 1018, 1036, 1041, 1058, 1086, 1096, 1099, 1138, 1170, 1173, 1174, 1202, 1207, 1226, 1244, 1249, 1279, 1315, 1334, 1337, 1345, 1366, 1402, 1422, 1488, 1492, 1500, 1512, 1519, 1554, 1638, 1646, 3051, 3070, 3076, 3091, 3129, 3138, 3146, 3185, 3194, 3203, 3212, 3220
Zero-point energy: 598 kJ/mol
Entropy at 298.15 K (vibrations below 60 cm^-1 counted as 60): 563.3 J/(mol K)
Rotational constants (GHz): 0.766, 0.132, 0.131

**C[C@H]1S[C@@H](/N=N/c2ccccc2)C[C@]1(Cl)C(F)(F)F, C12H12ClF3N2S**

Vibrational wavenumbers, cm⁻¹: 20, 30, 34, 66, 80, 93, 120, 154, 187, 203, 236, 253, 265, 284, 311, 321, 348, 366, 393, 414, 415, 467, 515, 531, 556, 579, 595, 623, 632, 660, 700, 704, 751, 779, 789, 837, 859, 889, 944, 951, 992, 996, 1011, 1018, 1026, 1036, 1042, 1069, 1096, 1105, 1137, 1166, 1173, 1174, 1201, 1222, 1226, 1244, 1262, 1275, 1313, 1336, 1344, 1350, 1358, 1382, 1421, 1475, 1488, 1503, 1504, 1519, 1554, 1638, 1646, 3056, 3065, 3069, 3079, 3131, 3132, 3153, 3184, 3194, 3202, 3211, 3216
Zero-point energy: 598 kJ/mol
Entropy at 298.15 K (vibrations below 60 cm^-1 counted as 60): 565.4 J/(mol K)
Rotational constants (GHz): 0.712, 0.150, 0.144

**FCC=C=CC1CCC1, C8H11F**

Vibrational wavenumbers, cm⁻¹: 37, 50, 95, 150, 164, 208, 336, 384, 420, 549, 576, 671, 753, 760, 799, 883, 913, 934, 940, 960, 981, 1033, 1039, 1075, 1112, 1136, 1163, 1204, 1247, 1257, 1260, 1265, 1276, 1283, 1309, 1370, 1399, 1466, 1484, 1492, 1515, 1518, 2023, 3049, 3062, 3063, 3066, 3070, 3119, 3124, 3124, 3138, 3139, 3161
Zero-point energy: 446 kJ/mol
Entropy at 298.15 K (vibrations below 60 cm^-1 counted as 60): 404.0 J/(mol K)
Rotational constants (GHz): 2.952, 0.777, 0.686

**CS(=O)(=O)c1cccc(/C=C/CC(=O)O)c1, C11H12O4S**

Vibrational wavenumbers, cm⁻¹: 8, 26, 34, 51, 70, 98, 113, 178, 213, 233, 256, 271, 298, 314, 319, 381, 432, 450, 485, 507, 522, 541, 582, 627, 643, 657, 698, 704, 776, 799, 835, 882, 919, 930, 943, 968, 975, 981, 990, 1003, 1014, 1100, 1117, 1122, 1158, 1184, 1186, 1214, 1244, 1295, 1302, 1333, 1345, 1352, 1356, 1379, 1420, 1456, 1459, 1462, 1466, 1512, 1622, 1645, 1715, 1821, 3037, 3059, 3102, 3141, 3166, 3175, 3178, 3181, 3200, 3206, 3216, 3771
Zero-point energy: 565 kJ/mol
Entropy at 298.15 K (vibrations below 60 cm^-1 counted as 60): 536.0 J/(mol K)
Rotational constants (GHz): 0.872, 0.200, 0.173

**CS(=O)(=O)c1cccc(/C=C\CC(=O)O)c1, C11H12O4S**

Vibrational wavenumbers, cm⁻¹: 28, 37, 55, 69, 91, 105, 130, 180, 228, 239, 273, 285, 307, 327, 396, 423, 438, 458, 470, 508, 543, 565, 572, 626, 667, 692, 710, 727, 761, 788, 822, 885, 910, 929, 950, 963, 983, 987, 996, 1007, 1014, 1046, 1104, 1124, 1168, 1183, 1186, 1226, 1243, 1268, 1313, 1316, 1342, 1359, 1376, 1386, 1433, 1450, 1463, 1472, 1478, 1514, 1619, 1646, 1694, 1808, 3053, 3060, 3142, 3157, 3160, 3171, 3180, 3186, 3200, 3201, 3217, 3765
Zero-point energy: 567 kJ/mol
Entropy at 298.15 K (vibrations below 60 cm^-1 counted as 60): 523.1 J/(mol K)
Rotational constants (GHz): 0.663, 0.362, 0.255